Bond dissociation enthalpy by substituent, calculated (gas phase, 298.15 K, ±2 kJ/mol)

| substituent | molecule | product | bond dissociation enthalpy (kJ/mol) |
| --- | --- | --- | --- |
| hydroxymethyl | CC(=O)OCOC(=O)C(O)CO | CC(=O)OCOC(=O)C([O])CO + [H] | 467 |
| hydroxy | CC(=O)OCOC(=O)C(O)O | CC(=O)OCOC(=O)C([O])O + [H] | 448 |
| vinyl | C=CC(O)C(=O)OCOC(C)=O | C=CC([O])C(=O)OCOC(C)=O + [H] | 462 |
| methoxycarbonyl | COC(=O)C(O)C(=O)OCOC(C)=O | COC(=O)C([O])C(=O)OCOC(C)=O + [H] | 471 |
| methoxy | COC(O)C(=O)OCOC(C)=O | COC([O])C(=O)OCOC(C)=O + [H] | 460 |
| chloro | CC(=O)OCOC(=O)C(O)Cl | CC(=O)OCOC(=O)C([O])Cl + [H] | 468 |
| fluoro | CC(=O)OCOC(=O)C(O)F | CC(=O)OCOC(=O)C([O])F + [H] | 455 |
| methylthio | CSC(O)C(=O)OCOC(C)=O | CSC([O])C(=O)OCOC(C)=O + [H] | 442 |